Calculated positions (Å), a molecule relaxed and distorted. Atoms in the order of the SMILES, hydrogens last

O=[N+]([O-])c1ccc(/C=C/C=C\C=C\[C@@H]2CO2)cc1

7.004 eV higher:
31
positions
O 3.334 -0.866 6.243
N 2.847 -1.546 5.207
O 3.105 -2.602 5.165
C 2.153 -0.734 4.270
C 1.565 -1.496 3.124
C 0.894 -0.624 2.116
C 0.763 0.674 2.237
C 0.114 1.443 1.343
C -0.422 1.150 0.240
C -1.015 1.958 -0.797
C -1.528 1.651 -2.086
C -1.435 0.414 -2.647
C -2.109 0.015 -3.852
C -1.868 -1.385 -4.598
C -1.680 -1.325 -6.002
O -2.985 -1.641 -5.245
C 1.391 1.411 3.337
C 2.014 0.827 4.432
H 1.724 -2.556 3.071
H 0.360 -1.280 1.377
H -0.139 2.516 1.632
H -0.149 0.184 -0.260
H -1.113 3.069 -0.500
H -2.007 2.315 -2.693
H -0.806 -0.510 -2.057
H -2.456 0.812 -4.440
H -1.310 -1.966 -3.990
H -1.865 -0.458 -6.675
H -1.382 -2.261 -6.484
H 1.446 2.437 3.425
H 2.519 1.020 5.148

Relaxed:
31
positions
O 3.422 -0.885 6.145
N 2.926 -1.508 5.217
O 3.007 -2.719 5.069
C 2.184 -0.749 4.207
C 1.594 -1.432 3.151
C 0.895 -0.710 2.201
C 0.785 0.685 2.288
C 0.070 1.490 1.300
C -0.394 1.062 0.109
C -1.089 1.936 -0.806
C -1.557 1.596 -2.029
C -1.444 0.299 -2.659
C -1.927 0.042 -3.884
C -1.800 -1.262 -4.545
C -1.761 -1.368 -6.007
O -2.947 -1.702 -5.291
C 1.386 1.334 3.374
C 2.090 0.627 4.336
H 1.685 -2.505 3.095
H 0.420 -1.240 1.388
H -0.075 2.532 1.563
H -0.240 0.032 -0.184
H -1.243 2.954 -0.469
H -2.066 2.359 -2.606
H -0.940 -0.498 -2.126
H -2.448 0.815 -4.441
H -1.324 -2.048 -3.967
H -1.823 -0.462 -6.597
H -1.248 -2.203 -6.464
H 1.304 2.409 3.456
H 2.559 1.119 5.173